Reaction enthalpies from bond strengths, computed (gas phase, 298.15 K, bond dissociation enthalpies in kJ/mol, ±2 kJ/mol)

NC(=O)C[SiH2]c1ccco1 + BrBr → Brc1ccco1 + NC(=O)C[SiH2]Br
Broken: C-Si in NC(=O)C[SiH2]c1ccco1 466.3, Br-Br in BrBr 192.5
Formed: C-Br in Brc1ccco1 359.6, Si-Br in NC(=O)C[SiH2]Br 406.2
ΔH = 658.8 - 765.8 = -107.0 kJ/mol